Isomers (computed, gas phase, 298.15 K)

C7H15PSSi (±1.9 kJ/mol):

isomer: relative enthalpy (kJ/mol)
C=C[C@@H](S/C=C/[SiH3])P(C)C: 0.0
C=C[C@@H]([SiH3])S/C=C/P(C)C: 3.4

C19H30N4O (±4 kJ/mol):

CC(=O)CN(C)c1cncc2c1[C@@H](NCC1CCCCC1)CCN2: 0.0
C/C(=N/O)[C@@H]1C[C@@](/C=C/c2ccccn2)(CN)CCC[C@@H]1N(C)C: 204.7

C10H7F5N6O3 (±1.4 kJ/mol):

CN(C(=O)[C@@H](C(F)F)C(F)(F)F)/C(=C\c1nnno1)c1cnon1: 0.0
CN(C(=O)[C@@H](C(F)F)C(F)(F)F)/C(=C/c1nnno1)c1cnon1: 11.2

C10H21NO (±2 kJ/mol):

CC(=O)N[C@@H](C)CCC(C)(C)C: 0.0
CC(=O)NC(C)(C)CC(C)(C)C: 10.5
CC(=O)NCC(C)(C)C(C)(C)C: 15.6
CC[C@@H]1CC[C@@H](CN)C[C@H]1CO: 77.4
CO[C@@H]1CC[C@@H](N)[C@H](C(C)C)C1: 99.1
COC[C@H]1CC[C@H](N(C)C)CC1: 163.9

C16H16O (±1.1 kJ/mol):

C(/Cc1ccccc1)=C(\c1ccco1)C1CC1: 0.0
C(/Cc1ccccc1)=C(/c1ccco1)C1CC1: 3.7

C11H10N2O2 (±1 kJ/mol):

COc1ccc(/C=N/C(=O)CC#N)cc1: 0.0
COc1ccc(/C=N\C(=O)CC#N)cc1: 12.1

C5H7N5O3S (±3 kJ/mol):

CC(=O)[C@@H](NO)NC(=O)c1nnns1: 0.0
COC(=O)/C(NO)=C(\N)c1nnns1: 18.6

C7H7F3O2 (±0.9 kJ/mol):

O=C(O)C/C=C/C=C/C(F)(F)F: 0.0
O=C(O)C/C=C\C=C\C(F)(F)F: 5.5
O=C(O)C/C=C/C=C\C(F)(F)F: 10.7
O=C(O)C/C=C\C=C/C(F)(F)F: 16.2